## Calculated enthalpies of isomers (isolated molecules, 298.15 K)

### C7H6ClFN2O (±0.5 kcal/mol)

isomer: enthalpy above the lowest of these (kcal/mol)
O=C(NF)Nc1ccc(Cl)cc1: 48.7
NC(=O)c1c(N)ccc(Cl)c1F: 0.0

### C11H13ClO (±0.2 kcal/mol)

OC[C@H]1CC[C@H]1c1ccc(Cl)cc1: 0.9
OC[C@H]1CC[C@@H]1c1ccc(Cl)cc1: 0.0